Bonds broken and formed (computed, gas phase, 298.15 K, bond dissociation enthalpies in kcal/mol, ±0.5 kcal/mol)

CCC(C)P(C)C + hydrogen bromide (Br) -> CCC(C)Br + CPC; broken C-P in CCC(C)P(C)C 69.6, Br-H in hydrogen bromide (Br) 87.2; formed C-Br in CCC(C)Br 71.7, P-H in CPC 80.1; ΔH 156.8 - 151.8 = 5.0 kcal/mol